# Geometry, calculated (isolated molecules, Å, at the energy minimum)

## C1CCS[C@H]2CC[C@H]2CC1, C9H16S

26
C1CCS[C@H]2CC[C@H]2CC1 C9H16S
H 1.2517 2.6497 0.1032
H -0.4219 -2.9214 -1.8470
H 2.2832 1.4082 -0.5764
C 0.1973 1.1437 -1.0007
H -1.7419 -0.1977 -2.3414
H 0.2995 -1.9407 0.2854
C -0.8524 -0.8276 -2.3566
C -0.4148 -1.3707 -0.3077
C -0.7716 -0.2366 2.2429
C 1.3269 1.5734 -0.0726
H 0.3540 1.3158 3.1323
H -1.5430 -0.0867 2.9994
H 0.2845 1.6941 -1.9415
C 0.1779 -0.3344 -1.3189
H -0.5144 -0.9452 -3.3837
S -1.7096 -0.7741 0.7941
H 1.1797 -0.6763 -1.5976
H 1.5585 -0.2043 1.1244
H -2.0709 -2.4672 -1.3770
H -0.1542 -1.0743 2.5743
C -1.0550 -2.1014 -1.5119
H -0.7717 1.4144 -0.5737
H 2.2079 1.2433 1.8397
H -0.5352 1.8340 1.7186
C 0.0790 1.0233 2.1163
C 1.3564 0.8587 1.2764

Rotational constants (GHz): 1.583, 1.095, 0.742

## C1CCS[C@H]2CCC[C@H]2CC1, C10H18S

29
C1CCS[C@H]2CCC[C@H]2CC1 C10H18S
H 0.8977 -1.4129 0.7293
H -2.8332 0.5171 0.3356
C -1.2036 1.8984 0.5622
H -0.9551 0.9857 -1.3814
H 0.0987 2.3434 -1.0507
H 3.3215 -0.7767 -2.2543
H -0.4987 -0.0918 2.0554
C 1.9652 0.6871 -1.3393
C -2.1962 0.8922 1.1402
H -2.0065 -0.4014 2.8710
H 3.3316 -0.7562 -0.4897
C -1.5584 -0.2905 1.8812
H 1.5104 0.8680 -2.3177
C 1.5384 -1.6351 -1.3091
H -1.2119 -2.4186 1.7295
H 1.8219 -2.6564 -1.0621
H -2.7600 -1.8916 1.0747
C -0.3316 1.4405 -0.6083
H 1.0311 -1.6579 -2.2773
H -0.5533 2.2556 1.3676
H -2.8504 1.4306 1.8277
C -1.7057 -1.6259 1.1659
H 2.6050 1.5398 -1.1134
C 2.6964 -0.6481 -1.3721
H -1.7720 2.7685 0.2250
C 0.6009 -1.0349 -0.2507
C 0.8467 0.5152 -0.2938
H 1.2478 0.8018 0.6830
S -1.0767 -1.6458 -0.5285

Rotational constants (GHz): 1.445, 0.811, 0.595

## C1CCS[C@H]2CCC[C@@H]2CC1, C10H18S

29
C1CCS[C@H]2CCC[C@@H]2CC1 C10H18S
H 1.9436 1.1882 0.1306
H -0.8734 1.8822 2.8312
H -0.7369 -0.0204 -3.0185
H 1.2306 -0.4517 -1.4569
H -0.5811 3.3255 0.8524
H 2.8487 0.4320 1.4190
C 0.5274 -0.8145 -0.6974
H -2.0580 2.3727 0.8354
S -0.5394 1.8082 -0.9214
C -0.9715 2.3098 0.7700
H -1.9161 -2.5737 -1.9541
C 1.8404 0.5826 1.0295
C -1.0120 -2.0144 -2.1894
H -0.3823 -2.7031 -0.2184
H -0.6662 -2.3633 -3.1606
H 0.8864 -2.8448 -1.4214
C 1.2370 -0.7796 0.6500
H 0.5519 -1.1278 1.4300
H -2.3440 -0.2526 -2.3498
H -1.4651 -0.2294 -0.0806
H -0.8801 0.4522 1.8442
C -0.7527 0.0117 -0.8747
C 0.0579 -2.2185 -1.0932
C 1.0584 1.3583 2.0943
H 2.0340 -1.5254 0.6076
H 1.4740 2.3661 2.1764
C -0.4530 1.4538 1.9169
H 1.2351 0.8765 3.0598
C -1.2936 -0.5005 -2.2110

Rotational constants (GHz): 1.452, 0.792, 0.589

## C1CCS[C@H]2CCNC[C@H]2CC1, C10H19NS

31
C1CCS[C@H]2CCNC[C@H]2CC1 C10H19NS
H 2.5430 -0.1647 -1.0245
H -0.3676 -1.5759 1.3371
N -2.5400 1.7770 0.7709
H -0.5083 2.8179 -0.5770
H -2.8509 0.9775 -1.1835
C -0.9269 1.9145 -1.0283
C -2.4028 1.8478 -0.6799
H -2.3691 -0.3493 0.8395
H 0.8693 -2.2973 -2.4166
C 1.6850 -0.9324 1.4030
H 3.0311 -2.2997 0.4818
H -0.7932 1.9741 -2.1085
H -0.0122 1.4386 1.5029
H -3.5186 1.8024 1.0230
C 2.2224 -1.2011 -1.1488
C -0.1713 0.7042 -0.4782
H 2.2082 0.0240 1.3003
H -2.1123 0.5075 2.3663
C 1.0158 -1.2697 -2.0812
H 1.2036 -0.6631 -2.9676
H 1.3533 -2.6768 0.1713
S -0.5958 -0.8250 -1.3809
H 3.0393 -1.6897 -1.6856
H 2.0923 -1.3928 2.3046
C 0.1908 -0.6934 1.6572
C -1.9341 0.5572 1.2915
H 0.0346 -0.6031 2.7352
C 2.0683 -1.8520 0.2300
H 0.8939 0.8555 -0.6396
C -0.4332 0.5470 1.0237
H -2.9146 2.7406 -1.0378

Rotational constants (GHz): 1.370, 0.651, 0.513

## C1CCS[C@H]2CCNC[C@@H]2CC1, C10H19NS

31
C1CCS[C@H]2CCNC[C@@H]2CC1 C10H19NS
H -1.0682 0.7269 1.6966
H -0.0675 -2.1791 -2.0072
H 3.2021 1.7118 0.6009
H 1.3506 2.8036 2.0324
C 1.0615 0.6692 1.9442
C 1.9443 1.5894 -1.1336
H -0.5010 -0.6393 2.6163
H 0.2278 2.3152 0.7966
C 1.1809 2.0491 1.2636
C -0.6785 -1.2709 -1.9742
H 2.5153 3.2359 0.0694
C -2.1337 -1.6698 -1.7755
H -2.0815 -1.9724 1.5368
H -0.5983 0.6219 -0.9380
C -0.2812 -0.0347 1.7324
H -0.5359 -0.7641 -2.9298
C 2.2885 2.1773 0.2243
C -0.4619 -0.9660 0.5300
H 1.1868 0.8125 3.0183
H -2.7737 -0.7836 -1.8197
S 1.6430 -0.1946 -1.1819
H -2.5782 -0.5787 0.5952
C -0.1496 -0.3727 -0.8507
N -2.3695 -2.3148 -0.4925
H -2.4547 -2.3380 -2.5744
H 1.8761 0.0199 1.6248
H 0.1927 -1.8367 0.6582
H -1.8605 -3.1908 -0.4625
C -1.9220 -1.4556 0.5892
H 2.7726 1.7402 -1.8262
H 1.0736 2.0890 -1.5627

Rotational constants (GHz): 1.369, 0.597, 0.458

## C1CCS[C@H]2CCNCC[C@@H]2CC1, C11H21NS

34
C1CCS[C@H]2CCNCC[C@@H]2CC1 C11H21NS
H 1.3654 1.0270 2.7506
N -2.5278 -1.0156 0.2609
H 1.5130 3.3622 -1.5592
C -1.3890 -0.3306 -1.8567
H 2.5693 3.2498 0.7203
H 3.4301 2.3811 -0.5381
H 3.3454 1.1027 1.5811
C 1.3156 2.5543 -0.8549
C -1.8137 -2.2366 0.5984
H -3.0710 -1.6932 -1.6853
H 2.6495 0.2565 0.2256
H -0.4814 -2.5927 -1.0535
H -0.8419 0.9518 -0.2376
H -3.4353 -1.0183 0.7042
H 0.4749 1.6854 1.4177
H 1.2855 -1.0805 -0.4341
H -0.9452 -1.1365 -2.4420
H -2.3459 -3.1404 0.2668
C 1.1855 0.9011 1.6817
H -1.7405 -2.2858 1.6854
H 0.4211 2.8383 -0.3015
C -2.6895 -0.7996 -1.1702
C 0.3069 -0.8880 0.0104
H 0.1921 -2.9727 0.5050
C 2.5211 2.3734 0.0661
C 0.5179 -0.4569 1.4670
H 1.1189 -1.2325 1.9528
H -0.4504 -0.4438 1.9713
C -0.3510 0.2119 -0.8703
C -0.4206 -2.2390 -0.0242
H -3.4412 -0.0191 -1.2847
C 2.4929 1.0978 0.9006
H -1.6344 0.4579 -2.5667
S 0.8739 1.1308 -1.8870

Rotational constants (GHz): 1.168, 0.532, 0.422